## Enthalpies of isomers, computed (gas phase, 298.15 K, from a machine-learned potential, ±0.015 eV)

### C18H21N5O

| isomer | ΔH relative to the lowest isomer listed (eV) |
| --- | --- |
| O=C(Nc1ccccc1)[C@@H]1NC[C@@H]2CCCc3cncnc3[C@@H]2N1 | 0.272 |
| O=C(Nc1ccccc1)[C@@H]1NC[C@H]2CCCc3cncnc3[C@@H]2N1 | 0.000 |
| O=C(Nc1ccccc1)[C@@H]1NC[C@H]2CCCc3cncnc3[C@H]2N1 | 0.165 |
| O=C(Nc1ccccc1)[C@@H]1NC[C@@H]2CCCc3cncnc3[C@H]2N1 | 0.220 |

### C11H12O3

| isomer | ΔH relative to the lowest isomer listed (eV) |
| --- | --- |
| CCC(=O)/C=C(\O)Oc1ccccc1 | 0.000 |
| CCC(=O)/C=C(/O)Oc1ccccc1 | 0.624 |

### C7H11NO2

| isomer | ΔH relative to the lowest isomer listed (eV) |
| --- | --- |
| O=[N+]([O-])[C@@H]1CC[C@H]2CC[C@H]21 | 2.970 |
| CC[C@@](O)(C#N)CC(C)=O | 0.000 |